# Reaction thermochemistry (calculated, isolated molecules, 298.15 K, machine-learned potential, ±2 kJ/mol)

{"reaction": "CCC(=O)C1CO1 + ClCl = O=C(CCCl)C1CO1 + Cl", "type": "chlorination of a saturated carbon", "delta_h_kj_per_mol": -115}
{"reaction": "CCC(=O)C1CO1 + [H][H] = CCC(O)C1CO1", "type": "hydrogenation of the C=O bond", "delta_h_kj_per_mol": -66}
{"reaction": "CCC(=O)C1CO1 + NO = CCC(=NO)C1CO1 + O", "type": "oxime formation", "delta_h_kj_per_mol": -42}
{"reaction": "CCC(=O)C1CO1 + C = CC1CO1 + CCC=O", "type": "exchange of groups with methane", "delta_h_kj_per_mol": 31}